## Binding of pairs of molecules (computed, gas phase, best geometry found, against the relaxed molecules far apart, ±0.004 eV)

| pair | interaction energy (eV) | closest contact |
| --- | --- | --- |
| CSC(=O)CBr with hydrogen chloride (Cl) | -0.267 | O···H 1.88 Å |
| ClCC[C@@H]1CO1 with trimethylamine (CN(C)C) | -0.191 | H···N 2.49 Å |
| C[P@@H]O with ethanol (CCO) | -0.348 | H···O 1.81 Å |
| methanol (CO) with phenol (Oc1ccccc1) | -0.350 | O···H 1.83 Å |
| O=C(O)CNBr with acetylene (C#C) | -0.222 | H···C 2.26 Å |
| formaldehyde (C=O) with chloroform (ClC(Cl)Cl) | -0.196 | O···H 2.27 Å |
| methylamine (CN) with hydrazine (NN) | -0.255 | H···H 2.16 Å |
| CC(C)/C=C/O with acetone (CC(C)=O) | -0.366 | H···O 1.86 Å |

13
CSC(=O)CBr and Cl, interaction energy -0.267 eV
C 0.273 -1.881 -1.642
S 0.402 -0.090 -1.726
C 0.044 0.284 -0.057
O -0.172 -0.564 0.784
C 0.023 1.762 0.245
Br -1.822 2.355 0.261
H -0.734 -2.162 -1.348
H 0.989 -2.268 -0.925
H 0.494 -2.254 -2.638
H 0.423 1.945 1.237
H 0.539 2.345 -0.510
Cl -0.174 0.556 3.734
H -0.286 -0.027 2.585

17
C[P@@H]O and CCO, interaction energy -0.348 eV
C 0.734 3.233 0.309
P -0.228 1.685 0.181
O 0.385 0.858 1.455
H 0.263 3.993 -0.316
H 0.774 3.587 1.337
H 1.746 3.066 -0.054
H -1.397 2.209 0.789
H 0.557 -0.062 1.195
C -1.183 -2.056 -0.834
C 0.325 -2.001 -0.751
O 0.784 -1.753 0.582
H -1.497 -2.206 -1.867
H -1.616 -1.124 -0.475
H -1.579 -2.881 -0.240
H 0.711 -1.175 -1.342
H 0.772 -2.925 -1.122
H 0.449 -2.447 1.152